# Computed conformers (gas phase, atoms numbered as in the SMILES, hydrogens last, ±0.004 eV)

## C=C(C)CNC(=O)CC(C)(C)C

conformer	shape	relative energy (eV)
1	C1-C2-C4-N5 -120°; C2-C4-N5-C6 -121°; C4-N5-C6-O7 0°; N5-C6-C8-C9 -119°; C6-C8-C9-C10 170°	0.000
2	C1-C2-C4-N5 118°; C2-C4-N5-C6 103°; C4-N5-C6-O7 2°; N5-C6-C8-C9 -108°; C6-C8-C9-C10 53°	0.000
3	C1-C2-C4-N5 5°; C2-C4-N5-C6 -113°; C4-N5-C6-O7 -1°; N5-C6-C8-C9 -115°; C6-C8-C9-C10 172°	0.008
4	C1-C2-C4-N5 7°; C2-C4-N5-C6 -114°; C4-N5-C6-O7 0°; N5-C6-C8-C9 107°; C6-C8-C9-C10 -54°	0.024
5	C1-C2-C4-N5 109°; C2-C4-N5-C6 -83°; C4-N5-C6-O7 -10°; N5-C6-C8-C9 -104°; C6-C8-C9-C10 174°	0.032

## C(=C/[C@H]1CCSO1)/[C@H]1C[C@@H]2CNCC[C@H]2CN1

conformer	shape	relative energy (eV)
1	C1-C2-C3-C4 126°; C2-C1-C8-C9 80°; C1 on C8 axial; C11 on C10 equatorial; C14 on C15 equatorial; C9 on C10 equatorial; C16 on C15 equatorial	0.000
2	C1-C2-C3-C4 134°; C2-C1-C8-C9 111°; C1 on C8 axial; C11 on C10 equatorial; C14 on C15 equatorial; C9 on C10 equatorial; C16 on C15 equatorial	0.013
3	C1-C2-C3-C4 -77°; C2-C1-C8-C9 147°; C1 on C8 axial; C11 on C10 equatorial; C14 on C15 equatorial; C9 on C10 equatorial; C16 on C15 equatorial	0.023
4	C1-C2-C3-C4 83°; C2-C1-C8-C9 110°; C1 on C8 axial; C11 on C10 equatorial; C14 on C15 equatorial; C9 on C10 equatorial; C16 on C15 equatorial	0.058

## C(=C/[C@@H]1CCSO1)/[C@H]1C[C@H]2CNCC[C@@H]2CN1

conformer	shape	relative energy (eV)
1	C1-C2-C3-C4 -166°; C2-C1-C8-C9 -127°; C1 on C8 equatorial; C11 on C10 equatorial; C14 on C15 equatorial; C9 on C10 equatorial; C16 on C15 equatorial; hydrogen bond N17-H···O7 2.24 Å	0.000
2	C1-C2-C3-C4 -94°; C2-C1-C8-C9 110°; C1 on C8 equatorial; C11 on C10 equatorial; C14 on C15 equatorial; C9 on C10 equatorial; C16 on C15 equatorial	0.014
3	C1-C2-C3-C4 -98°; C2-C1-C8-C9 161°; C1 on C8 equatorial; C11 on C10 equatorial; C14 on C15 equatorial; C9 on C10 equatorial; C16 on C15 equatorial	0.046
4	C1-C2-C3-C4 -63°; C2-C1-C8-C9 -165°; C1 on C8 equatorial; C11 on C10 equatorial; C14 on C15 equatorial; C9 on C10 equatorial; C16 on C15 equatorial	0.064
5	C1-C2-C3-C4 -117°; C2-C1-C8-C9 -67°; C1 on C8 equatorial; C11 on C10 equatorial; C14 on C15 equatorial; C9 on C10 equatorial; C16 on C15 equatorial	0.102